## Enthalpies of homolysis (computed, gas phase, 298.15 K, from a machine-learned potential, ±0.5 kcal/mol)

### COCC(=O)C=CCSC

| bond | radicals formed | enthalpy of homolysis (kcal/mol) |
| --- | --- | --- |
| C-O | methyl radical, [CH3] + CSCC=CC(=O)C[O] | 82.9 |
| C-O | methoxy radical, C[O] + [CH2]C(=O)C=CCSC | 78.1 |
| C-C | [CH2]OC + CSCC=C[C]=O | 78.2 |
| C-C | COC[C]=O + [CH]=CCSC | 96.3 |
| C-C | [CH]=CC(=O)COC + [CH2]SC | 94.8 |
| C-S | [CH2]C=CC(=O)COC + C[S] | 55.5 |
| C-S | COCC(=O)C=CC[S] + methyl radical, [CH3] | 75.1 |
| C-H | [CH2]OCC(=O)C=CCSC + hydrogen atom, [H] | 96.1 |
| C-H | CO[CH]C(=O)C=CCSC + hydrogen atom, [H] | 84.3 |
| C-H | COCC(=O)[C]=CCSC + hydrogen atom, [H] | 108.8 |
| C-H | COCC(=O)C=[C]CSC + hydrogen atom, [H] | 108.4 |
| C-H | COCC(=O)C=C[CH]SC + hydrogen atom, [H] | 78.9 |
| C-H | [CH2]SCC=CC(=O)COC + hydrogen atom, [H] | 94.2 |

### COCC(=O)C=CC[N+](=O)[O-]

| bond | radicals formed | enthalpy of homolysis (kcal/mol) |
| --- | --- | --- |
| C-O | methyl radical, [CH3] + [O]CC(=O)C=CC[N+](=O)[O-] | 84.0 |
| C-O | methoxy radical, C[O] + [CH2]C(=O)C=CC[N+](=O)[O-] | 77.7 |
| C-C | [CH2]OC + O=[C]C=CC[N+](=O)[O-] | 79.9 |
| C-C | COC[C]=O + [CH]=CC[N+](=O)[O-] | 95.9 |
| C-C | [CH]=CC(=O)COC + [CH2][N+](=O)[O-] | 100.4 |
| C-H | [CH2]OCC(=O)C=CC[N+](=O)[O-] + hydrogen atom, [H] | 96.9 |
| C-H | CO[CH]C(=O)C=CC[N+](=O)[O-] + hydrogen atom, [H] | 82.9 |
| C-H | COCC(=O)[C]=CC[N+](=O)[O-] + hydrogen atom, [H] | 109.7 |
| C-H | COCC(=O)C=[C]C[N+](=O)[O-] + hydrogen atom, [H] | 109.9 |
| C-H | COCC(=O)C=C[CH][N+](=O)[O-] + hydrogen atom, [H] | 82.5 |
| C-N | [CH2]C=CC(=O)COC + O=[N+][O-] | 41.3 |

### COCC=CC(=O)CBr

| bond | radicals formed | enthalpy of homolysis (kcal/mol) |
| --- | --- | --- |
| C-O | methyl radical, [CH3] + [O]CC=CC(=O)CBr | 84.5 |
| C-O | methoxy radical, C[O] + [CH2]C=CC(=O)CBr | 67.8 |
| C-C | [CH2]OC + [CH]=CC(=O)CBr | 98.7 |
| C-C | [CH]=CCOC + O=[C]CBr | 96.8 |
| C-C | COCC=C[C]=O + [CH2]Br | 81.0 |
| C-Br | [CH2]C(=O)C=CCOC + bromine atom, [Br] | 62.3 |
| C-H | [CH2]OCC=CC(=O)CBr + hydrogen atom, [H] | 96.8 |
| C-H | CO[CH]C=CC(=O)CBr + hydrogen atom, [H] | 76.0 |
| C-H | COC[C]=CC(=O)CBr + hydrogen atom, [H] | 110.6 |
| C-H | COCC=[C]C(=O)CBr + hydrogen atom, [H] | 110.1 |
| C-H | COCC=CC(=O)[CH]Br + hydrogen atom, [H] | 93.6 |

### COCC=CC(=O)CC(C)(C)C

| bond | radicals formed | enthalpy of homolysis (kcal/mol) |
| --- | --- | --- |
| C-O | methyl radical, [CH3] + CC(C)(C)CC(=O)C=CC[O] | 84.2 |
| C-O | methoxy radical, C[O] + [CH2]C=CC(=O)CC(C)(C)C | 67.9 |
| C-C | [CH2]OC + [CH]=CC(=O)CC(C)(C)C | 97.9 |
| C-C | [CH]=CCOC + CC(C)(C)C[C]=O | 96.0 |
| C-C | COCC=C[C]=O + [CH2]C(C)(C)C | 83.2 |
| C-C | [CH2]C(=O)C=CCOC + tert-butyl radical, C[C](C)C | 80.0 |
| C-C | COCC=CC(=O)C[C](C)C + methyl radical, [CH3] | 86.2 |
| C-H | [CH2]OCC=CC(=O)CC(C)(C)C + hydrogen atom, [H] | 97.0 |
| C-H | CO[CH]C=CC(=O)CC(C)(C)C + hydrogen atom, [H] | 76.5 |
| C-H | COC[C]=CC(=O)CC(C)(C)C + hydrogen atom, [H] | 109.9 |
| C-H | COCC=[C]C(=O)CC(C)(C)C + hydrogen atom, [H] | 109.9 |
| C-H | COCC=CC(=O)[CH]C(C)(C)C + hydrogen atom, [H] | 91.8 |
| C-H | [CH2]C(C)(C)CC(=O)C=CCOC + hydrogen atom, [H] | 102.8 |

### COCC=CC(=O)CC1CC1

| bond | radicals formed | enthalpy of homolysis (kcal/mol) |
| --- | --- | --- |
| C-O | methyl radical, [CH3] + [O]CC=CC(=O)CC1CC1 | 84.2 |
| C-O | methoxy radical, C[O] + [CH2]C=CC(=O)CC1CC1 | 68.1 |
| C-C | [CH2]OC + [CH]=CC(=O)CC1CC1 | 97.7 |
| C-C | [CH]=CCOC + O=[C]CC1CC1 | 96.9 |
| C-C | COCC=C[C]=O + [CH2]C1CC1 | 80.3 |
| C-C | [CH2]C(=O)C=CCOC + [CH]1CC1 | 92.1 |
| C-H | [CH2]OCC=CC(=O)CC1CC1 + hydrogen atom, [H] | 97.2 |
| C-H | CO[CH]C=CC(=O)CC1CC1 + hydrogen atom, [H] | 76.7 |
| C-H | COC[C]=CC(=O)CC1CC1 + hydrogen atom, [H] | 109.3 |
| C-H | COCC=[C]C(=O)CC1CC1 + hydrogen atom, [H] | 109.5 |
| C-H | COCC=CC(=O)[CH]C1CC1 + hydrogen atom, [H] | 87.1 |
| C-H | COCC=CC(=O)C[C]1CC1 + hydrogen atom, [H] | 107.3 |
| C-H | COCC=CC(=O)CC1[CH]C1 + hydrogen atom, [H] | 108.7 |

### COCC=CC(=O)CCc1ccccc1

| bond | radicals formed | enthalpy of homolysis (kcal/mol) |
| --- | --- | --- |
| C-O | methyl radical, [CH3] + [O]CC=CC(=O)CCc1ccccc1 | 84.5 |
| C-O | methoxy radical, C[O] + [CH2]C=CC(=O)CCc1ccccc1 | 68.2 |
| C-C | [CH2]OC + [CH]=CC(=O)CCc1ccccc1 | 98.1 |
| C-C | [CH]=CCOC + O=[C]CCc1ccccc1 | 97.1 |
| C-C | COCC=C[C]=O + [CH2]Cc1ccccc1 | 84.3 |
| C-C | [CH2]C(=O)C=CCOC + benzyl radical, [CH2]c1ccccc1 | 71.7 |
| C-C | [CH2]CC(=O)C=CCOC + phenyl radical, [c]1ccccc1 | 102.6 |
| C-H | [CH2]OCC=CC(=O)CCc1ccccc1 + hydrogen atom, [H] | 96.7 |
| C-H | CO[CH]C=CC(=O)CCc1ccccc1 + hydrogen atom, [H] | 76.7 |
| C-H | COC[C]=CC(=O)CCc1ccccc1 + hydrogen atom, [H] | 110.4 |
| C-H | COCC=[C]C(=O)CCc1ccccc1 + hydrogen atom, [H] | 109.1 |
| C-H | COCC=CC(=O)[CH]Cc1ccccc1 + hydrogen atom, [H] | 91.8 |
| C-H | COCC=CC(=O)C[CH]c1ccccc1 + hydrogen atom, [H] | 89.3 |
| C-H | COCC=CC(=O)CCc1[c]cccc1 + hydrogen atom, [H] | 112.4 |
| C-H | COCC=CC(=O)CCc1c[c]ccc1 + hydrogen atom, [H] | 112.5 |
| C-H | COCC=CC(=O)CCc1cc[c]cc1 + hydrogen atom, [H] | 112.9 |

### COCC=CC(=O)CCl

| bond | radicals formed | enthalpy of homolysis (kcal/mol) |
| --- | --- | --- |
| C-O | methyl radical, [CH3] + [O]CC=CC(=O)CCl | 84.5 |
| C-O | methoxy radical, C[O] + [CH2]C=CC(=O)CCl | 67.6 |
| C-C | [CH2]OC + [CH]=CC(=O)CCl | 98.8 |
| C-C | [CH]=CCOC + O=[C]CCl | 97.2 |
| C-C | COCC=C[C]=O + [CH2]Cl | 79.3 |
| C-Cl | [CH2]C(=O)C=CCOC + chlorine atom, [Cl] | 75.5 |
| C-H | [CH2]OCC=CC(=O)CCl + hydrogen atom, [H] | 96.8 |
| C-H | CO[CH]C=CC(=O)CCl + hydrogen atom, [H] | 75.8 |
| C-H | COC[C]=CC(=O)CCl + hydrogen atom, [H] | 109.8 |
| C-H | COCC=[C]C(=O)CCl + hydrogen atom, [H] | 109.1 |
| C-H | COCC=CC(=O)[CH]Cl + hydrogen atom, [H] | 90.4 |

### COCC=CC(=O)CF

| bond | radicals formed | enthalpy of homolysis (kcal/mol) |
| --- | --- | --- |
| C-O | methyl radical, [CH3] + [O]CC=CC(=O)CF | 84.5 |
| C-O | methoxy radical, C[O] + [CH2]C=CC(=O)CF | 67.1 |
| C-C | [CH2]OC + [CH]=CC(=O)CF | 99.3 |
| C-C | [CH]=CCOC + O=[C]CF | 98.3 |
| C-C | COCC=C[C]=O + [CH2]F | 82.5 |
| C-F | [CH2]C(=O)C=CCOC + fluorine atom, [F] | 103.5 |
| C-H | [CH2]OCC=CC(=O)CF + hydrogen atom, [H] | 96.8 |
| C-H | CO[CH]C=CC(=O)CF + hydrogen atom, [H] | 75.5 |
| C-H | COC[C]=CC(=O)CF + hydrogen atom, [H] | 110.2 |
| C-H | COCC=[C]C(=O)CF + hydrogen atom, [H] | 109.2 |
| C-H | COCC=CC(=O)[CH]F + hydrogen atom, [H] | 90.3 |